Calculated enthalpies of homolysis (gas phase, 298.15 K, some bonds left out, from a machine-learned potential, ±0.02 eV)

C#CC1CC(C#N)CS1

bond: radicals formed; enthalpy of homolysis (eV)
- C-H: C#C[C]1CC(C#N)CS1 + [H]; 3.511
- C-H: C#CC1C[C](C#N)CS1 + [H]; 3.929
- C-H: C#CC1CC(C#N)[CH]S1 + [H]; 4.001
- C-H: C#CC1[CH]C(C#N)CS1 + [H]; 4.387
- C-C: [C]#C + N#CC1C[CH]SC1; 4.965
- C-C: C#CC1C[CH]CS1 + [C]#N; 5.093
- C-H: [C]#CC1CC(C#N)CS1 + [H]; 5.754

CSc1ccncc1O

- C-S: [CH3] + Oc1cnccc1[S]; 2.844
- O-H: CSc1ccncc1[O] + [H]; 3.704
- C-S: C[S] + Oc1[c]ccnc1; 3.844
- C-H: [CH2]Sc1ccncc1O + [H]; 4.145
- C-H: CSc1ccn[c]c1O + [H]; 4.677
- C-H: CSc1c[c]ncc1O + [H]; 4.698
- C-O: CSc1[c]cncc1 + [OH]; 4.842
- C-H: CSc1[c]cncc1O + [H]; 4.909

CN=C(CC(C)C)OC

- C-O: CN=C([O])CC(C)C + [CH3]; 3.087
- C-N: [CH3] + COC(=[N])CC(C)C; 3.396
- C-C: [CH2]C(=NC)OC + C[CH]C; 3.524
- C-C: C[CH]CC(=NC)OC + [CH3]; 3.855
- C-H: [CH2]N=C(CC(C)C)OC + [H]; 3.875
- C-H: CN=C([CH]C(C)C)OC + [H]; 4.005
- C-C: CN=[C]OC + [CH2]C(C)C; 4.067
- C-O: CN=[C]CC(C)C + C[O]; 4.130
- C-H: CN=C(C[C](C)C)OC + [H]; 4.209
- C-H: [CH2]OC(CC(C)C)=NC + [H]; 4.277
- C-H: [CH2]C(C)CC(=NC)OC + [H]; 4.415

C#CCOC(=O)c1cccc(C2CC2)c1

- C-O: C#C[CH2] + [O]C(=O)c1cccc(C2CC2)c1; 3.229
- C-H: C#C[CH]OC(=O)c1cccc(C2CC2)c1 + [H]; 3.785
- C-H: C#CCOC(=O)c1cccc([C]2CC2)c1 + [H]; 4.256
- C-O: C#CC[O] + O=[C]c1cccc(C2CC2)c1; 4.354
- C-H: C#CCOC(=O)c1cccc(C2[CH]C2)c1 + [H]; 4.696
- C-C: C#CCO[C]=O + [c]1cccc(C2CC2)c1; 4.707
- C-H: C#CCOC(=O)c1cc[c]c(C2CC2)c1 + [H]; 4.873
- C-H: C#CCOC(=O)c1c[c]cc(C2CC2)c1 + [H]; 4.893
- C-C: C#CCOC(=O)c1c[c]ccc1 + [CH]1CC1; 4.911
- C-H: C#CCOC(=O)c1[c]c(C2CC2)ccc1 + [H]; 4.912
- C-H: C#CCOC(=O)c1[c]ccc(C2CC2)c1 + [H]; 4.958
- C-C: [C]#C + [CH2]OC(=O)c1cccc(C2CC2)c1; 5.241
- C-H: [C]#CCOC(=O)c1cccc(C2CC2)c1 + [H]; 5.806

COC(=O)CNC(=O)CBr

- C-Br: [CH2]C(=O)NCC(=O)OC + [Br]; 2.908
- C-H: COC(=O)[CH]NC(=O)CBr + [H]; 3.695
- C-C: COC(=O)CN[C]=O + [CH2]Br; 3.773
- C-C: CO[C]=O + [CH2]NC(=O)CBr; 3.774
- C-O: [CH3] + [O]C(=O)CNC(=O)CBr; 3.912
- C-H: COC(=O)CNC(=O)[CH]Br + [H]; 4.083
- C-N: [CH2]C(=O)OC + [NH]C(=O)CBr; 4.094
- C-N: COC(=O)C[NH] + O=[C]CBr; 4.238
- C-H: [CH2]OC(=O)CNC(=O)CBr + [H]; 4.339
- C-O: C[O] + O=[C]CNC(=O)CBr; 4.440
- N-H: COC(=O)C[N]C(=O)CBr + [H]; 4.837

CC(=O)OC1COC(=O)C1

- C-O: CC([O])=O + O=C1C[CH]CO1; 3.836
- C-C: [CH3] + O=[C]OC1COC(=O)C1; 4.152
- C-H: CC(=O)OC1[CH]OC(=O)C1 + [H]; 4.210
- C-H: CC(=O)OC1[CH]C(=O)OC1 + [H]; 4.245
- C-H: [CH2]C(=O)OC1COC(=O)C1 + [H]; 4.275
- C-H: CC(=O)O[C]1COC(=O)C1 + [H]; 4.333
- C-O: C[C]=O + [O]C1COC(=O)C1; 4.402

CP(C)NC(N)=S

- C-P: [CH3] + C[P]NC(N)=S; 3.140
- N-P: C[P]C + [NH]C(N)=S; 3.284
- C-N: CP(C)[NH] + N[C]=S; 3.597
- N-H: CP(C)NC([NH])=S + [H]; 4.007
- C-N: CP(C)N[C]=S + [NH2]; 4.134
- C-H: [CH2]P(C)NC(N)=S + [H]; 4.270